## Effects of one substituent (computed, isolated molecules, 298.15 K, ±0.02 eV)

### Bond dissociation enthalpy

substituent: molecule; product; bond dissociation enthalpy (eV)
ethynyl: C#CCC(=O)CSC; C#C[CH2] + CSC[C]=O; 3.138
propynyl: CC#CCC(=O)CSC; [CH2]C#CC + CSC[C]=O; 3.140
phenyl: CSCC(=O)Cc1ccccc1; CSC[C]=O + [CH2]c1ccccc1; 3.154
mercapto: CSCC(=O)CS; CSC[C]=O + [CH2]S; 3.393
nitroamino: CSCC(=O)CN[N+](=O)[O-]; CSC[C]=O + [CH2]N[N+](=O)[O-]; 3.426
carboxy: CSCC(=O)CC(=O)O; CSC[C]=O + [CH2]C(=O)O; 3.445
chloro: CSCC(=O)CCl; CSC[C]=O + [CH2]Cl; 3.493
dimethylphosphino: CSCC(=O)CP(C)C; CSC[C]=O + [CH2]P(C)C; 3.516
hydroxy: CSCC(=O)CO; CSC[C]=O + [CH2]O; 3.596
dimethoxyphosphoryloxy: COP(=O)(OC)OCC(=O)CSC; [CH2]OP(=O)(OC)OC + CSC[C]=O; 3.598
tert-butyl: CSCC(=O)CC(C)(C)C; CSC[C]=O + [CH2]C(C)(C)C; 3.674
H: CSCC(C)=O; CSC[C]=O + [CH3]; 3.698

### Deprotonation enthalpy

substituent: molecule; product; deprotonation enthalpy (eV)
4-cyanophenyl: CC(=O)OC(=O)CCC(=O)c1ccc(C#N)cc1; CC(=O)OC(=O)[CH-]CC(=O)c1ccc(C#N)cc1; 14.718
acetamido: CC(=O)NC(=O)CCC(=O)OC(C)=O; CC(=O)NC(=O)C[CH-]C(=O)OC(C)=O; 14.729
carboxymethyl: CC(=O)OC(=O)CCC(=O)CC(=O)O; CC(=O)OC(=O)[CH-]CC(=O)CC(=O)O; 14.757
carboxy: CC(=O)OC(=O)CCC(=O)C(=O)O; CC(=O)OC(=O)[CH-]CC(=O)C(=O)O; 14.920
difluoromethyl: CC(=O)OC(=O)CCC(=O)C(F)F; CC(=O)OC(=O)[CH-]CC(=O)C(F)F; 15.053
H: CC(=O)OC(=O)CCC=O; CC(=O)OC(=O)[CH-]CC=O; 15.176

### Proton affinity

substituent: molecule; product; proton affinity (eV)
cyano: CS(=O)(=O)OCC#N; CS(=O)(=[OH+])OCC#N; 7.911
bromo: CS(=O)(=O)OCBr; CS(=O)(=[OH+])OCBr; 8.138
4-cyanophenyl: CS(=O)(=O)OCc1ccc(C#N)cc1; CS(=O)(=[OH+])OCc1ccc(C#N)cc1; 8.256
4-pyridyl: CS(=O)(=O)OCc1ccncc1; CS(=O)(=[OH+])OCc1ccncc1; 8.327
methylsulfonyl: CS(=O)(=O)COS(C)(=O)=O; CS(=O)(=O)COS(C)(=O)=[OH+]; 8.377
methylthio: CSCOS(C)(=O)=O; CSCOS(C)(=O)=[OH+]; 8.472
cyclopropyl: CS(=O)(=O)OCC1CC1; CS(=O)(=[OH+])OCC1CC1; 8.479
2-thienyl: CS(=O)(=O)OCc1cccs1; CS(=O)(=[OH+])OCc1cccs1; 8.560
acetoxy: CC(=O)OCOS(C)(=O)=O; CC(=O)OCOS(C)(=O)=[OH+]; 8.606
dimethylphosphino: CP(C)COS(C)(=O)=O; CP(C)COS(C)(=O)=[OH+]; 8.611
oxiranyl: CS(=O)(=O)OCC1CO1; CS(=O)(=[OH+])OCC1CO1; 8.686
hydroxymethyl: CS(=O)(=O)OCCO; CS(=O)(=[OH+])OCCO; 8.726